Computed conformers of C=CO[C@H](C#CC)/C=C/[S@](C)=O (isolated molecules, atoms numbered as in the SMILES, hydrogens last, machine-learned potential, ±0.1 kcal/mol)

conformer: shape | energy above the lowest (kcal/mol)
- 1: C1-C2-O3-C4 3°; C2-O3-C4-C5 -73°; O3-C4-C8-C9 1°; C8-C9-S10-C11 119° | 0.00
- 2: C1-C2-O3-C4 4°; C2-O3-C4-C5 -74°; O3-C4-C8-C9 128°; C8-C9-S10-C11 118° | 0.29
- 3: C1-C2-O3-C4 -7°; C2-O3-C4-C5 -157°; O3-C4-C8-C9 7°; C8-C9-S10-C11 118° | 0.89
- 4: C1-C2-O3-C4 4°; C2-O3-C4-C5 -73°; O3-C4-C8-C9 -3°; C8-C9-S10-C11 -120° | 1.88
- 5: C1-C2-O3-C4 -9°; C2-O3-C4-C5 -156°; O3-C4-C8-C9 3°; C8-C9-S10-C11 -121° | 2.97